Calculated forces (eV/Å, ±0.009) and positions (Å), distorted molecules. Atoms in the order of the SMILES, hydrogens last

# C=C(C)[C@@](O)(C#N)CCOC

Energy above the relaxed shape: 5.783 eV

atom  Fx (eV/Å)  Fy (eV/Å)  Fz (eV/Å)  x (Å)   y (Å)   z (Å)
C1    1.820      3.098      2.222      -0.591  2.839   -1.028
C2    -5.221     -2.091     -3.360     0.154   2.173   -0.088
C3    6.849      2.985      5.609      0.111   2.647   1.185
C4    0.327      -2.200     -1.608     0.237   0.665   -0.215
O5    1.575      -4.807     -1.046     0.031   0.412   -1.587
C6    -4.067     1.403      -1.812     1.570   0.259   0.242
N7    5.445      -1.155     1.492      2.649   0.112   0.478
C8    -5.493     13.833     4.683      -0.692  -0.385  0.459
C9    5.632      -7.174     -1.432     -0.489  -1.669  0.573
O10   -0.674     0.541      1.108      -0.452  -2.153  -0.820
C11   3.103      -2.172     1.402      -0.071  -3.456  -0.847
H12   0.060      -2.170     0.052      -0.736  3.983   -0.877
H13   -0.376     -1.199     -2.222     -0.796  2.539   -1.979
H14   -1.699     -1.480     0.497      -0.101  2.192   2.108
H15   -0.429     0.101      -0.537     0.053   3.715   1.373
H16   -2.439     0.821      -0.758     1.380   2.474   1.546
H17   -0.881     4.578      0.127      0.173   -0.732  -1.660
H18   0.037      -1.911     -3.071     -0.739  0.158   1.698
H19   1.834      -0.809     0.244      -1.771  -0.068  0.133
H20   -1.261     0.161      -0.725     0.551   -1.894  1.033
H21   -1.893     -1.061     1.082      -1.146  -2.232  1.127
H22   0.100      -0.205     -2.525     -0.042  -3.815  -1.813
H23   -2.696     0.030      -0.189     1.085   -3.572  -0.499
H24   0.350      0.882      0.765      -0.751  -4.217  -0.404

# NC(=O)NC(=S)NC1CC1

Energy above the relaxed shape: 0.442 eV

atom  Fx (eV/Å)  Fy (eV/Å)  Fz (eV/Å)  x (Å)   y (Å)   z (Å)
N1    3.198      -5.460     -5.187     -0.825  -1.687  3.277
C2    0.073      -0.131     -0.053     -0.435  -1.298  2.026
O3    -0.005     0.030      -0.007     -0.301  -2.091  1.109
N4    -0.023     -0.019     0.033      -0.175  0.052   1.922
C5    0.002      -0.004     -0.022     0.254   0.766   0.803
S6    -0.003     0.003      0.004      0.529   2.392   0.962
N7    -0.003     0.000      0.023      0.406   0.056   -0.315
C8    -0.029     -0.004     -0.019     0.863   0.647   -1.532
C9    0.038      0.002      -0.012     -0.133  1.348   -2.402
C10   0.011      -0.002     -0.002     0.410   0.001   -2.803
H11   0.077      -0.023     -0.059     -1.175  -2.626  3.329
H12   -3.315     5.591      5.270      -1.184  -1.100  3.830
H13   -0.002     0.008      0.018      -0.231  0.634   2.741
H14   0.002      0.004      -0.003     0.264   -0.946  -0.241
H15   0.014      0.005      0.001      1.859   1.060   -1.482
H16   -0.019     0.005      0.008      -1.146  1.387   -2.035
H17   -0.008     -0.004     0.004      0.205   2.222   -2.935
H18   0.000      0.002      0.000      1.116   -0.052  -3.616
H19   -0.007     -0.004     0.002      -0.253  -0.847  -2.715